## Conformers (calculated, gas phase, atoms numbered as in the SMILES, hydrogens last, ±0.1 kcal/mol)

### C1CC[C@@H]2C[C@@H]3CNC[C@H]3C[C@H]2SC1

conformer: shape | energy above the lowest (kcal/mol)
1: C3 on C4 equatorial; C7 on C6 equatorial; C9 on C10 equatorial; S13 on C12 equatorial | 0.00
2: C3 on C4 equatorial; C7 on C6 equatorial; C9 on C10 equatorial; S13 on C12 equatorial | 0.52
3: C3 on C4 equatorial; C7 on C6 equatorial; C9 on C10 equatorial; S13 on C12 equatorial | 1.96
4: C3 on C4 equatorial; C7 on C6 equatorial; C9 on C10 equatorial; S13 on C12 equatorial | 2.88

### C1CC[C@@H]2C[C@@H]3CNC[C@@H]3O[C@H]2NC1

1: differs in other angles | 0.00
2: differs in other angles | 0.10
3: differs in other angles | 0.12
4: C3 on C4 equatorial; C7 on C6 equatorial; C9 on C10 axial; N13 on C12 equatorial | 0.30
5: differs in other angles | 3.79

### C1CC[C@@H]2C[C@@H]3CNC[C@H]3O[C@@H]2NC1

1: C3 on C4 equatorial; C7 on C6 equatorial; C9 on C10 equatorial; N13 on C12 axial | 0.00
2: C3 on C4 equatorial; C7 on C6 equatorial; C9 on C10 equatorial; N13 on C12 axial | 0.67
3: C3 on C4 equatorial; C7 on C6 equatorial; C9 on C10 equatorial; N13 on C12 axial | 2.12
4: differs in other angles | 7.42

### C1CC[C@@H]2C[C@@H]3CNCC[C@@H]3OC[C@H]2C1

1: C5 on C4 equatorial; C13 on C14 equatorial; C5 on C6 equatorial; O12 on C11 axial | 0.00
2: differs in other angles | 3.94
3: differs in other angles | 4.80
4: differs in other angles | 5.52
5: differs in other angles | 7.28

### C1CC[C@@H]2C[C@@H]3CNCC[C@H]3OC[C@H]2C1

1: differs in other angles | 0.00
2: differs in other angles | 1.06
3: differs in other angles | 4.21
4: differs in other angles | 6.62

### C1CC[C@H]2CO[C@@H]3CCNC[C@@H]3C[C@H]2C1

1: C5 on C4 axial; C13 on C14 equatorial; O6 on C7 equatorial; C13 on C12 axial | 0.00
2: differs in other angles | 0.08
3: differs in other angles | 2.17
4: differs in other angles | 5.49
5: differs in other angles | 6.09